Isomers (calculated, gas phase, 298.15 K)

**C9H9F2N3O2S (±0.03 eV)**

| isomer | enthalpy above the lowest of these (eV) |
| --- | --- |
| OC[C@@H](c1cocn1)[C@H](c1cnns1)C(F)F | 0.000 |
| CSc1noc(N[C@@H](c2ccco2)C(F)F)n1 | 0.326 |

**C4H7NO2 (±0.007 eV)**

| isomer | enthalpy above the lowest of these (eV) |
| --- | --- |
| C[C@@H](O)[C@@H](O)C#N | 0.000 |
| C[C@@H](O)[C@H](O)C#N | 0.019 |